Calculated positions (Å), a relaxed molecule. Atoms in no particular order

14
C4H6N2O2
C -0.826 -0.604 -0.177
C -0.185 -1.635 0.405
O -1.486 0.964 -2.229
N -0.720 1.518 -1.454
C 0.486 1.388 0.619
C -0.303 0.747 -0.248
H 0.757 0.916 1.550
H -0.667 -2.603 0.409
O -0.285 2.649 -1.598
H 0.815 2.394 0.416
H 1.638 -0.837 0.825
N 1.032 -1.609 1.054
H -1.771 -0.799 -0.654
H 1.514 -2.489 1.083

Bonds of each atom but hydrogen, with their lengths:
C1: C2 1.346, C6 1.450, H13 1.076
C2: C1 1.346, H8 1.081, N12 1.379
O3: N4 1.222
N4: O3 1.222, C6 1.491, O9 1.220
C5: C6 1.336, H7 1.078, H10 1.078
C6: C1 1.450, N4 1.491, C5 1.336
O9: N4 1.220
N12: C2 1.379, H11 1.008, H14 1.004

Double bonds: C1=C2, N4=O9, C5=C6

C1=C2 Z: C6 and N12 on the same side

SMILES: C=C(/C=C\N)[N+](=O)[O-]

Atoms in the order of the SMILES: C5, C6, C1, C2, N12, N4, O9, O3